**Computed effects of one substituent (gas phase, 298.15 K, ±0.4 kcal/mol)**

Bond dissociation enthalpy:

substituent	molecule	product	bond dissociation enthalpy (kcal/mol)
hydroxy	O=C(CO)CC1CCC1	O=C([CH]O)CC1CCC1 + [H]	80.9
methoxy	COCC(=O)CC1CCC1	CO[CH]C(=O)CC1CCC1 + [H]	84.3
4-methylphenyl	Cc1ccc(CC(=O)CC2CCC2)cc1	Cc1ccc([CH]C(=O)CC2CCC2)cc1 + [H]	84.7
carbamoyl	NC(=O)CC(=O)CC1CCC1	NC(=O)[CH]C(=O)CC1CCC1 + [H]	91.4
difluoromethyl	O=C(CC(F)F)CC1CCC1	O=C([CH]C(F)F)CC1CCC1 + [H]	96.2
H	CC(=O)CC1CCC1 ((2-oxopropyl)cyclobutane)	[CH2]C(=O)CC1CCC1 + [H]	96.3

substituent	molecule	product	bond dissociation enthalpy (kcal/mol)
acetyl	CC(=O)C(C)N=[N+]=[N-]	C[C](N=[N+]=[N-])C(C)=O + [H]	78.9
isopropenyl	C=C(C)C(C)N=[N+]=[N-]	C=C(C)[C](C)N=[N+]=[N-] + [H]	80.0
ethynyl	C#CC(C)N=[N+]=[N-]	C#C[C](C)N=[N+]=[N-] + [H]	80.1
propynyl	CC#CC(C)N=[N+]=[N-]	CC#C[C](C)N=[N+]=[N-] + [H]	80.2
carbamoyl	CC(N=[N+]=[N-])C(N)=O	C[C](N=[N+]=[N-])C(N)=O + [H]	83.3
4-pyridyl	CC(N=[N+]=[N-])c1ccncc1	C[C](N=[N+]=[N-])c1ccncc1 + [H]	83.5
4-(trifluoromethyl)phenyl	CC(N=[N+]=[N-])c1ccc(C(F)(F)F)cc1	C[C](N=[N+]=[N-])c1ccc(C(F)(F)F)cc1 + [H]	83.7
chloromethyl	CC(CCl)N=[N+]=[N-]	C[C](CCl)N=[N+]=[N-] + [H]	88.0
mercapto	CC(S)N=[N+]=[N-]	C[C](S)N=[N+]=[N-] + [H]	88.4
fluoromethyl	CC(CF)N=[N+]=[N-]	C[C](CF)N=[N+]=[N-] + [H]	89.6
cyclobutyl	CC(N=[N+]=[N-])C1CCC1	C[C](N=[N+]=[N-])C1CCC1 + [H]	89.6
methyl	CC(C)N=[N+]=[N-]	C[C](C)N=[N+]=[N-] + [H]	90.0
dimethylamino	CC(N=[N+]=[N-])N(C)C	C[C](N=[N+]=[N-])N(C)C + [H]	90.1
2-hydroxyethyl	CC(CCO)N=[N+]=[N-]	C[C](CCO)N=[N+]=[N-] + [H]	90.3
aminomethyl	CC(CN)N=[N+]=[N-]	C[C](CN)N=[N+]=[N-] + [H]	90.6
cyanomethyl	CC(CC#N)N=[N+]=[N-]	C[C](CC#N)N=[N+]=[N-] + [H]	91.0
propargyl	C#CCC(C)N=[N+]=[N-]	C#CC[C](C)N=[N+]=[N-] + [H]	91.1
hydroxymethyl	CC(CO)N=[N+]=[N-]	C[C](CO)N=[N+]=[N-] + [H]	91.2
phenoxy	CC(N=[N+]=[N-])Oc1ccccc1	C[C](N=[N+]=[N-])Oc1ccccc1 + [H]	92.2
fluoro	CC(F)N=[N+]=[N-]	C[C](F)N=[N+]=[N-] + [H]	94.6

Deprotonation enthalpy:

substituent	molecule	product	deprotonation enthalpy (kcal/mol)
nitro	N#CCOC[N+](=O)[O-]	N#C[CH-]OC[N+](=O)[O-]	358.2
bromo	N#CCOCBr	N#C[CH-]OCBr	361.9
chloro	N#CCOCCl	N#C[CH-]OCCl	363.8
formyl	N#CCOCC=O	N#C[CH-]OCC=O	363.8
fluoro	N#CCOCF	N#C[CH-]OCF	366.1
acetyl	CC(=O)COCC#N	CC(=O)CO[CH-]C#N	366.8
acetoxy	CC(=O)OCOCC#N	CC(=O)OCO[CH-]C#N	367.5
mercapto	N#CCOCS	N#C[CH-]OCS	367.7
acetamido	CC(=O)NCOCC#N	CC(=O)NCO[CH-]C#N	367.9
hydroxy	N#CCOCO	N#C[CH-]OCO	368.2
oxiranyl	N#CCOCC1CO1	N#C[CH-]OCC1CO1	368.6
methoxycarbonyl	COC(=O)COCC#N	COC(=O)CO[CH-]C#N	368.8
amino	N#CCOCN	N#C[CH-]OCN	370.3
ethynyl	C#CCOCC#N	C#CCO[CH-]C#N	370.4
aminomethyl	N#CCOCCN	N#C[CH-]OCCN	371.3
methoxy	COCOCC#N	COCO[CH-]C#N	371.3
2-furyl	N#CCOCc1ccco1	N#C[CH-]OCc1ccco1	371.4
isopropyl	CC(C)COCC#N	CC(C)CO[CH-]C#N	372.2
cyclopropyl	N#CCOCC1CC1	N#C[CH-]OCC1CC1	373.5
methyl	CCOCC#N	CCO[CH-]C#N	373.9